Isomers, calculated (gas phase, 298.15 K)

C15H13N3O4S (±0.3 kcal/mol):

{"isomer": "COC(=O)[C@H]1C[C@H](C(=O)Nc2nncs2)c2c(C=O)cccc21", "delta_h_relative_to_the_lowest_isomer_listed_kcal_per_mol": 0.0}
{"isomer": "COC(=O)[C@H]1C[C@@H](C(=O)Nc2nncs2)c2c(C=O)cccc21", "delta_h_relative_to_the_lowest_isomer_listed_kcal_per_mol": 0.1}

C6H12NO2P (±0.2 kcal/mol):

{"isomer": "CP(C)C/C(=N\\O)[C@H]1CO1", "delta_h_relative_to_the_lowest_isomer_listed_kcal_per_mol": 0.0}
{"isomer": "CP(C)C/C(=N/O)[C@H]1CO1", "delta_h_relative_to_the_lowest_isomer_listed_kcal_per_mol": 0.7}

C5H5F3OS (±0.2 kcal/mol):

{"isomer": "C[S@](=O)[C@@H]1C=C1C(F)(F)F", "delta_h_relative_to_the_lowest_isomer_listed_kcal_per_mol": 0.0}
{"isomer": "C[S@](=O)[C@H]1C=C1C(F)(F)F", "delta_h_relative_to_the_lowest_isomer_listed_kcal_per_mol": 0.6}

C10H18BrN (±0.5 kcal/mol):

{"isomer": "Br[C@H]1NCC[C@H]2CCCCC[C@H]21", "delta_h_relative_to_the_lowest_isomer_listed_kcal_per_mol": 0.0}
{"isomer": "CC[C@]12CCC[C@H]1[C@@H](Br)NCC2", "delta_h_relative_to_the_lowest_isomer_listed_kcal_per_mol": 0.4}

C12H9N5O (±0.8 kcal/mol):

{"isomer": "O=C(Nc1nnc[nH]1)c1cccc2cnccc12", "delta_h_relative_to_the_lowest_isomer_listed_kcal_per_mol": 0.0}
{"isomer": "Cc1ccc2ncn(C(=O)c3ncncn3)c2c1", "delta_h_relative_to_the_lowest_isomer_listed_kcal_per_mol": 3.1}
{"isomer": "O=Cc1c(Nc2ncn[nH]2)ccc2cccnc12", "delta_h_relative_to_the_lowest_isomer_listed_kcal_per_mol": 4.2}
{"isomer": "O=C(Nc1ccc2n[nH]cc2n1)c1cccnc1", "delta_h_relative_to_the_lowest_isomer_listed_kcal_per_mol": 8.5}
{"isomer": "O=C(Nc1ccccc1)c1ccc2[nH]nnc2n1", "delta_h_relative_to_the_lowest_isomer_listed_kcal_per_mol": 11.5}
{"isomer": "O=C(Nc1ccc2ccccc2c1)n1ncnn1", "delta_h_relative_to_the_lowest_isomer_listed_kcal_per_mol": 18.2}
{"isomer": "O=C(Cc1cccc2n[nH]nc12)c1cccnn1", "delta_h_relative_to_the_lowest_isomer_listed_kcal_per_mol": 49.2}
{"isomer": "C#Cc1ccc(N)c(NC(=O)c2cnncn2)c1", "delta_h_relative_to_the_lowest_isomer_listed_kcal_per_mol": 56.8}

C13H11NO4 (±0.8 kcal/mol):

{"isomer": "COC(=O)c1ccc2ccc(C(=O)OC)nc2c1", "delta_h_relative_to_the_lowest_isomer_listed_kcal_per_mol": 0.0}
{"isomer": "N#Cc1ccc(CC(=O)OC(=O)C[C@H]2CO2)cc1", "delta_h_relative_to_the_lowest_isomer_listed_kcal_per_mol": 36.6}
{"isomer": "CC#C/C=C/C(=O)OCc1ccc([N+](=O)[O-])cc1", "delta_h_relative_to_the_lowest_isomer_listed_kcal_per_mol": 115.6}